Bond dissociation enthalpies (computed, gas phase, 298.15 K, ±2 kJ/mol)

COc1cccc(C=COC(F)(F)F)c1:

bond  radicals formed                     bond dissociation enthalpy (kJ/mol)
C-O   [CH3] + [O]c1cccc(C=COC(F)(F)F)c1   276
C-O   COc1cccc(C=C[O])c1 + F[C](F)F       299
C-H   [CH2]Oc1cccc(C=COC(F)(F)F)c1 + [H]  412
C-O   C[O] + FC(F)(F)OC=Cc1c[c]ccc1       428
C-H   COc1cccc([C]=COC(F)(F)F)c1 + [H]    443
C-O   [CH]=Cc1cccc(OC)c1 + [O]C(F)(F)F    457
C-H   COc1cccc(C=[C]OC(F)(F)F)c1 + [H]    469
C-H   COc1[c]c(C=COC(F)(F)F)ccc1 + [H]    469
C-H   COc1c[c]cc(C=COC(F)(F)F)c1 + [H]    472
C-H   COc1[c]ccc(C=COC(F)(F)F)c1 + [H]    475
C-H   COc1cc[c]c(C=COC(F)(F)F)c1 + [H]    475
C-C   COc1c[c]ccc1 + [CH]=COC(F)(F)F      500
C-F   COc1cccc(C=CO[C](F)F)c1 + [F]       535

COc1cccc(C=C[SiH3])c1:

bond  radicals formed                  bond dissociation enthalpy (kJ/mol)
C-O   [CH3] + [O]c1cccc(C=C[SiH3])c1   274
Si-H  COc1cccc(C=C[SiH2])c1 + [H]      375
C-Si  [CH]=Cc1cccc(OC)c1 + [SiH3]      409
C-H   [CH2]Oc1cccc(C=C[SiH3])c1 + [H]  409
C-H   COc1cccc([C]=C[SiH3])c1 + [H]    424
C-O   C[O] + [SiH3]C=Cc1c[c]ccc1       427
C-H   COc1cccc(C=[C][SiH3])c1 + [H]    432
C-H   COc1[c]c(C=C[SiH3])ccc1 + [H]    470
C-H   COc1c[c]cc(C=C[SiH3])c1 + [H]    471
C-H   COc1[c]ccc(C=C[SiH3])c1 + [H]    473
C-H   COc1cc[c]c(C=C[SiH3])c1 + [H]    475
C-C   COc1c[c]ccc1 + [CH]=C[SiH3]      478

CS(=O)(=O)C=Cc1ccccc1:

bond  radicals formed                  bond dissociation enthalpy (kJ/mol)
C-S   [CH3] + O=[S](=O)C=Cc1ccccc1     300
C-S   C[S](=O)=O + [CH]=Cc1ccccc1      342
C-H   [CH2]S(=O)(=O)C=Cc1ccccc1 + [H]  435
C-H   CS(=O)(=O)C=[C]c1ccccc1 + [H]    435
C-H   CS(=O)(=O)[C]=Cc1ccccc1 + [H]    467
C-H   CS(=O)(=O)C=Cc1[c]cccc1 + [H]    470
C-H   CS(=O)(=O)C=Cc1c[c]ccc1 + [H]    473
C-H   CS(=O)(=O)C=Cc1cc[c]cc1 + [H]    473
C-C   [CH]=CS(C)(=O)=O + [c]1ccccc1    492

CS(=O)(=O)c1cccc(C=CCC#N)c1:

bond  radicals formed                        bond dissociation enthalpy (kJ/mol)
C-S   [CH3] + N#CCC=Cc1cccc([S](=O)=O)c1     301
C-H   CS(=O)(=O)c1cccc(C=C[CH]C#N)c1 + [H]   326
C-S   C[S](=O)=O + N#CCC=Cc1c[c]ccc1         348
C-C   [CH]=Cc1cccc(S(C)(=O)=O)c1 + [CH2]C#N  394
C-C   [CH2]C=Cc1cccc(S(C)(=O)=O)c1 + [C]#N   423
C-H   [CH2]S(=O)(=O)c1cccc(C=CCC#N)c1 + [H]  437
C-H   CS(=O)(=O)c1cccc([C]=CCC#N)c1 + [H]    437
C-H   CS(=O)(=O)c1cccc(C=[C]CC#N)c1 + [H]    462
C-H   CS(=O)(=O)c1cc[c]c(C=CCC#N)c1 + [H]    472
C-H   CS(=O)(=O)c1c[c]cc(C=CCC#N)c1 + [H]    474
C-H   CS(=O)(=O)c1[c]c(C=CCC#N)ccc1 + [H]    476
C-H   CS(=O)(=O)c1[c]ccc(C=CCC#N)c1 + [H]    480
C-C   CS(=O)(=O)c1c[c]ccc1 + [CH]=CCC#N      495

CS(=O)C=Cc1cccc(S)c1:

bond  radicals formed                 bond dissociation enthalpy (kJ/mol)
C-S   [CH3] + O=[S]C=Cc1cccc(S)c1     208
C-S   C[S]=O + [CH]=Cc1cccc(S)c1      272
S-H   CS(=O)C=Cc1cccc([S])c1 + [H]    338
C-S   CS(=O)C=Cc1c[c]ccc1 + [SH]      367
C-H   [CH2]S(=O)C=Cc1cccc(S)c1 + [H]  428
C-H   CS(=O)C=[C]c1cccc(S)c1 + [H]    434
C-H   CS(=O)[C]=Cc1cccc(S)c1 + [H]    455
C-H   CS(=O)C=Cc1c[c]cc(S)c1 + [H]    472
C-H   CS(=O)C=Cc1[c]ccc(S)c1 + [H]    472
C-H   CS(=O)C=Cc1cc[c]c(S)c1 + [H]    473
C-H   CS(=O)C=Cc1[c]c(S)ccc1 + [H]    475
C-C   [CH]=CS(C)=O + Sc1c[c]ccc1      487

CSC=Cc1cccc(-c2ccc(C#N)cc2)c1:

bond  radicals formed                          bond dissociation enthalpy (kJ/mol)
C-S   [CH3] + N#Cc1ccc(-c2cccc(C=C[S])c2)cc1   271
C-S   C[S] + [CH]=Cc1cccc(-c2ccc(C#N)cc2)c1    358
C-H   [CH2]SC=Cc1cccc(-c2ccc(C#N)cc2)c1 + [H]  395
C-H   CS[C]=Cc1cccc(-c2ccc(C#N)cc2)c1 + [H]    429
C-H   CSC=[C]c1cccc(-c2ccc(C#N)cc2)c1 + [H]    439
C-H   CSC=Cc1[c]c(-c2ccc(C#N)cc2)ccc1 + [H]    459
C-H   CSC=Cc1[c]ccc(-c2ccc(C#N)cc2)c1 + [H]    472
C-H   CSC=Cc1c[c]cc(-c2ccc(C#N)cc2)c1 + [H]    472
C-H   CSC=Cc1cc[c]c(-c2ccc(C#N)cc2)c1 + [H]    472
C-H   CSC=Cc1cccc(-c2[c]cc(C#N)cc2)c1 + [H]    473
C-H   CSC=Cc1cccc(-c2c[c]c(C#N)cc2)c1 + [H]    478
C-C   [CH]=CSC + N#Cc1ccc(-c2c[c]ccc2)cc1      493
C-C   CSC=Cc1c[c]ccc1 + N#Cc1cc[c]cc1          498
C-C   CSC=Cc1cccc(-c2cc[c]cc2)c1 + [C]#N       563